# Computed enthalpies of homolysis (isolated molecules, 298.15 K, some bonds left out, from a machine-learned potential, ±0.02 eV)

## NCc1cccc(F)c1CN

bond	radicals formed	enthalpy of homolysis (eV)
C-F	NCc1[c]cccc1CN + [F] (fluorine atom)	5.464
C-H	NCc1cc[c]c(F)c1CN + [H] (hydrogen atom)	4.981
C-H	NCc1[c]ccc(F)c1CN + [H] (hydrogen atom)	4.907
C-H	NCc1c[c]cc(F)c1CN + [H] (hydrogen atom)	4.893
N-H	[NH]Cc1c(F)cccc1CN + [H] (hydrogen atom)	4.369
N-H	[NH]Cc1cccc(F)c1CN + [H] (hydrogen atom)	4.365
C-C	NCc1[c]c(F)ccc1 + [CH2]N	4.264
C-C	[CH2]N + NCc1[c]cccc1F	4.148
C-H	N[CH]c1c(F)cccc1CN + [H] (hydrogen atom)	3.433
C-H	N[CH]c1cccc(F)c1CN + [H] (hydrogen atom)	3.426
C-N	[NH2] (amino radical) + [CH2]c1cccc(F)c1CN	3.226
C-N	[CH2]c1c(F)cccc1CN + [NH2] (amino radical)	3.213

## NCc1cccc(F)c1F

bond	radicals formed	enthalpy of homolysis (eV)
C-F	NCc1[c]c(F)ccc1 + [F] (fluorine atom)	5.418
C-F	NCc1ccc[c]c1F + [F] (fluorine atom)	5.399
C-H	NCc1cc[c]c(F)c1F + [H] (hydrogen atom)	5.006
C-H	NCc1[c]ccc(F)c1F + [H] (hydrogen atom)	4.927
C-H	NCc1c[c]cc(F)c1F + [H] (hydrogen atom)	4.925
N-H	[NH]Cc1cccc(F)c1F + [H] (hydrogen atom)	4.339
C-C	[CH2]N + Fc1[c]cccc1F	4.256
C-H	N[CH]c1cccc(F)c1F + [H] (hydrogen atom)	3.484
C-N	[NH2] (amino radical) + [CH2]c1cccc(F)c1F	3.193

## NCc1cccc(S)c1C(F)(F)F

bond	radicals formed	enthalpy of homolysis (eV)
C-F	NCc1cccc(S)c1[C](F)F + [F] (fluorine atom)	5.198
C-H	NCc1[c]ccc(S)c1C(F)(F)F + [H] (hydrogen atom)	4.921
C-H	NCc1c[c]cc(S)c1C(F)(F)F + [H] (hydrogen atom)	4.892
C-H	NCc1cc[c]c(S)c1C(F)(F)F + [H] (hydrogen atom)	4.882
C-C	NCc1[c]c(S)ccc1 + F[C](F)F	4.548
N-H	[NH]Cc1cccc(S)c1C(F)(F)F + [H] (hydrogen atom)	4.333
C-C	[CH2]N + FC(F)(F)c1[c]cccc1S	4.002
C-S	NCc1ccc[c]c1C(F)(F)F + [SH] (sulfanyl radical)	3.617
S-H	NCc1cccc([S])c1C(F)(F)F + [H] (hydrogen atom)	3.614
C-H	N[CH]c1cccc(S)c1C(F)(F)F + [H] (hydrogen atom)	3.460
C-N	[NH2] (amino radical) + [CH2]c1cccc(S)c1C(F)(F)F	3.186

## NCc1cccc([N+](=O)[O-])c1C1CC1

bond	radicals formed	enthalpy of homolysis (eV)
C-H	NCc1cc[c]c([N+](=O)[O-])c1C1CC1 + [H] (hydrogen atom)	5.003
C-H	NCc1c[c]cc([N+](=O)[O-])c1C1CC1 + [H] (hydrogen atom)	4.909
C-H	NCc1[c]ccc([N+](=O)[O-])c1C1CC1 + [H] (hydrogen atom)	4.902
C-C	NCc1[c]c([N+](=O)[O-])ccc1 + [CH]1CC1	4.831
C-H	NCc1cccc([N+](=O)[O-])c1C1[CH]C1 + [H] (hydrogen atom)	4.715
N-H	[NH]Cc1cccc([N+](=O)[O-])c1C1CC1 + [H] (hydrogen atom)	4.328
C-H	NCc1cccc([N+](=O)[O-])c1[C]1CC1 + [H] (hydrogen atom)	4.192
C-C	[CH2]N + O=[N+]([O-])c1ccc[c]c1C1CC1	4.110
C-H	N[CH]c1cccc([N+](=O)[O-])c1C1CC1 + [H] (hydrogen atom)	3.441
C-N	[NH2] (amino radical) + [CH2]c1cccc([N+](=O)[O-])c1C1CC1	3.179
C-N	NCc1ccc[c]c1C1CC1 + O=[N+][O-]	3.015

## Nc1cccc(C2CC2)c1C(F)(F)F

bond	radicals formed	enthalpy of homolysis (eV)
C-F	Nc1cccc(C2CC2)c1[C](F)F + [F] (fluorine atom)	5.172
C-H	Nc1[c]ccc(C2CC2)c1C(F)(F)F + [H] (hydrogen atom)	4.922
C-H	Nc1cc[c]c(C2CC2)c1C(F)(F)F + [H] (hydrogen atom)	4.908
C-H	Nc1c[c]cc(C2CC2)c1C(F)(F)F + [H] (hydrogen atom)	4.883
C-H	Nc1cccc(C2[CH]C2)c1C(F)(F)F + [H] (hydrogen atom)	4.723
C-C	Nc1ccc[c]c1C(F)(F)F + [CH]1CC1	4.713
C-C	Nc1[c]c(C2CC2)ccc1 + F[C](F)F	4.602
C-N	[NH2] (amino radical) + FC(F)(F)c1[c]cccc1C1CC1	4.430
C-H	Nc1cccc([C]2CC2)c1C(F)(F)F + [H] (hydrogen atom)	4.173
N-H	[NH]c1cccc(C2CC2)c1C(F)(F)F + [H] (hydrogen atom)	4.049

## Nc1cccc(Cc2ccccc2)c1Cl

bond	radicals formed	enthalpy of homolysis (eV)
C-H	Nc1cc[c]c(Cc2ccccc2)c1Cl + [H] (hydrogen atom)	4.929
C-H	Nc1[c]ccc(Cc2ccccc2)c1Cl + [H] (hydrogen atom)	4.919
C-H	Nc1c[c]cc(Cc2ccccc2)c1Cl + [H] (hydrogen atom)	4.896
C-H	Nc1cccc(Cc2cc[c]cc2)c1Cl + [H] (hydrogen atom)	4.893
C-H	Nc1cccc(Cc2[c]cccc2)c1Cl + [H] (hydrogen atom)	4.885
C-H	Nc1cccc(Cc2c[c]ccc2)c1Cl + [H] (hydrogen atom)	4.875
C-N	[NH2] (amino radical) + Clc1[c]cccc1Cc1ccccc1	4.623
C-Cl	Nc1[c]c(Cc2ccccc2)ccc1 + [Cl] (chlorine atom)	4.302
C-C	Nc1ccc[c]c1Cl + [CH2]c1ccccc1 (benzyl radical)	4.012
N-H	[NH]c1cccc(Cc2ccccc2)c1Cl + [H] (hydrogen atom)	3.965
C-C	[CH2]c1cccc(N)c1Cl + [c]1ccccc1 (phenyl radical)	3.944
C-H	Nc1cccc([CH]c2ccccc2)c1Cl + [H] (hydrogen atom)	3.643

## Nc1cccc([N+](=O)[O-])c1Cl

bond	radicals formed	enthalpy of homolysis (eV)
C-H	Nc1cc[c]c([N+](=O)[O-])c1Cl + [H] (hydrogen atom)	5.045
C-H	Nc1c[c]cc([N+](=O)[O-])c1Cl + [H] (hydrogen atom)	4.934
C-H	Nc1[c]ccc([N+](=O)[O-])c1Cl + [H] (hydrogen atom)	4.934
C-N	[NH2] (amino radical) + O=[N+]([O-])c1ccc[c]c1Cl	4.680
C-Cl	Nc1[c]c([N+](=O)[O-])ccc1 + [Cl] (chlorine atom)	4.080
N-H	[NH]c1cccc([N+](=O)[O-])c1Cl + [H] (hydrogen atom)	4.040
C-N	Nc1ccc[c]c1Cl + O=[N+][O-]	2.954

## O=C(O)c1c(Cl)cccc1[N+](=O)[O-]

bond	radicals formed	enthalpy of homolysis (eV)
C-H	O=C(O)c1c([N+](=O)[O-])[c]ccc1Cl + [H] (hydrogen atom)	5.038
C-H	O=C(O)c1c(Cl)[c]ccc1[N+](=O)[O-] + [H] (hydrogen atom)	4.993
C-H	O=C(O)c1c(Cl)c[c]cc1[N+](=O)[O-] + [H] (hydrogen atom)	4.946
O-H	[O]C(=O)c1c(Cl)cccc1[N+](=O)[O-] + [H] (hydrogen atom)	4.799
C-C	O=[C]O + O=[N+]([O-])c1[c]c(Cl)ccc1	4.406
C-Cl	O=C(O)c1[c]cccc1[N+](=O)[O-] + [Cl] (chlorine atom)	4.151
C-N	O=C(O)c1[c]cccc1Cl + O=[N+][O-]	2.970